Enthalpies of isomers (calculated, isolated molecules, 298.15 K):

C7H12N2O3 (±0.02 eV):

isomer: relative enthalpy (eV)
C=CCNC(=O)[C@H](N)OC(C)=O: 0.873
C=CCNC(=O)[C@H](N)CC(=O)O: 0.604
C=C[C@H](N)C(=O)NCOC(C)=O: 0.906
C=C[C@H](N)C(=O)NCC(=O)OC: 1.180
C=C(C)CNC(=O)[C@H](N)C(=O)O: 0.422
COC(=O)[C@H]1CCN(C(N)=O)C1: 0.196
N[C@H](C(=O)NCC(=O)O)C1CC1: 0.961
CC(=O)O[C@H]1CCN(C(N)=O)C1: 0.000
N[C@H](C(=O)O)C(=O)NCC1CC1: 0.824
CC(=O)CNC(=O)[C@H](N)C(C)=O: 0.601
CC(=O)CCNC(=O)[C@H](N)C=O: 0.826
C=CCNC(=O)[C@H](N)C(=O)OC: 1.223

C4H8OSi (±0.007 eV):

O=C/C=C/C[SiH3]: 0.000
O=C/C=C\C[SiH3]: 0.090